Calculated positions (pm), relaxed molecules. Atoms in the order of the SMILES, hydrogens last

| atom | x (pm) | y (pm) | z (pm) |
| --- | --- | --- | --- |
| C1 | -170.7 | -73.5 | -108.7 |
| C2 | -20.5 | -88.0 | -88.7 |
| C3 | 40.7 | 35.9 | -28.9 |
| C4 | 168.4 | 27.4 | 51.4 |
| C5 | 37.1 | 56.3 | 118.2 |
| O6 | 10.6 | 186.4 | 162.4 |
| H7 | -214.0 | -163.6 | -152.1 |
| H8 | -220.6 | -54.2 | -13.7 |
| H9 | -193.0 | 9.9 | -175.3 |
| H10 | 0.2 | -172.9 | -23.1 |
| H11 | 28.0 | -110.3 | -183.9 |
| H12 | 28.5 | 126.9 | -86.1 |
| H13 | 212.9 | -69.9 | 65.9 |
| H14 | 237.5 | 109.9 | 43.4 |
| H15 | -7.6 | -22.2 | 178.2 |
| H16 | 62.8 | 202.3 | 241.1 |

Bonds of each atom but hydrogen, with their lengths:
C1: C2 152.2, H7 109.0, H8 109.0, H9 109.0
C2: C1 152.2, C3 150.6, H10 109.3, H11 109.1
C3: C2 150.6, C4 151.1, C5 148.6, H12 108.2
C4: C3 151.1, C5 150.1, H13 108.0, H14 107.9
C5: C3 148.6, C4 150.1, O6 139.9, H15 108.4
O6: C5 139.9, H16 95.8

SMILES: CC[C@@H]1C[C@H]1O

---

| atom | x (pm) | y (pm) | z (pm) |
| --- | --- | --- | --- |
| C1 | -251.0 | -52.7 | 133.1 |
| C2 | -117.4 | 11.0 | 150.5 |
| O3 | -16.1 | -45.1 | 183.6 |
| O4 | -119.2 | 142.5 | 118.3 |
| C5 | 9.9 | 200.3 | 108.8 |
| C6 | 89.9 | 145.4 | -7.6 |
| O7 | 208.7 | 158.1 | -18.9 |
| O8 | 9.3 | 85.7 | -97.4 |
| C9 | 70.6 | 26.4 | -210.5 |
| S10 | 62.1 | -155.0 | -201.9 |
| C11 | 166.8 | -175.8 | -58.0 |
| O12 | -76.1 | -189.7 | -161.2 |
| H13 | -261.2 | -135.0 | 203.2 |
| H14 | -253.1 | -93.0 | 31.7 |
| H15 | -331.3 | 19.3 | 144.8 |
| H16 | -5.6 | 306.6 | 93.0 |
| H17 | 68.1 | 184.3 | 199.2 |
| H18 | 174.4 | 57.3 | -221.2 |
| H19 | 11.4 | 54.6 | -297.2 |
| H20 | 119.2 | -130.2 | 28.5 |
| H21 | 175.9 | -283.0 | -42.9 |
| H22 | 264.4 | -132.0 | -77.9 |

Bonds of each atom but hydrogen, with their lengths:
C1: C2 149.0, H13 108.6, H14 109.1, H15 108.5
C2: C1 149.0, O3 120.4, O4 135.4
O3: C2 120.4
O4: C2 135.4, C5 141.8
C5: O4 141.8, C6 151.5, H16 108.6, H17 108.7
C6: C5 151.5, O7 120.0, O8 134.6
O7: C6 120.0
O8: C6 134.6, C9 141.7
C9: O8 141.7, S10 181.8, H18 108.8, H19 108.7
S10: C9 181.8, C11 179.2, O12 148.2
C11: S10 179.2, H20 108.8, H21 108.6, H22 108.8
O12: S10 148.2

Double bonds: C2=O3, C6=O7, S10=O12

SMILES: CC(=O)OCC(=O)OC[S@@](C)=O